Computed tautomers (gas phase, 298.15 K, ±1.6 kJ/mol)

tautomer A: tautomer B, ΔH (A to B) (kJ/mol), ΔG (A to B) (kJ/mol)
- COC1=CCC(=N)S1: COc1ccc(N)s1, -16.0, -16.6
- C=C(O)OC(C)(N)C#N: CC(=O)OC(C)(N)C#N, -111.8, -114.0